**Vibrations, calculated (gas phase, harmonic)**

COc1ccc(/C=C/C=N\C(C)=O)cc1, C12H13NO2:

Harmonic vibrations (cm^-1): 23, 32, 54, 58, 103, 107, 134, 138, 191, 247, 258, 270, 306, 364, 398, 425, 457, 476, 530, 539, 582, 638, 648, 695, 732, 780, 814, 822, 840, 867, 874, 950, 959, 980, 994, 1021, 1028, 1069, 1080, 1131, 1160, 1182, 1196, 1214, 1234, 1243, 1280, 1305, 1330, 1344, 1353, 1395, 1423, 1458, 1475, 1480, 1483, 1508, 1517, 1554, 1620, 1654, 1668, 1682, 1758, 3025, 3052, 3095, 3106, 3127, 3135, 3163, 3170, 3176, 3188, 3196, 3211, 3224
Zero-point energy: 6.137 eV
Entropy at 298.15 K (vibrations below 60 cm^-1 counted as 60): 516.3 J/(mol K)
Rotational constants (GHz): 1.930, 0.196, 0.184

COc1ccc(/C=C\C=N/C(C)=O)cc1, C12H13NO2:

Harmonic vibrations (cm^-1): 27, 41, 43, 69, 104, 106, 114, 154, 187, 250, 265, 307, 315, 370, 419, 432, 464, 496, 528, 536, 623, 637, 660, 704, 731, 769, 789, 822, 831, 840, 865, 962, 969, 982, 992, 1023, 1030, 1067, 1079, 1099, 1132, 1182, 1197, 1213, 1216, 1234, 1255, 1294, 1338, 1349, 1388, 1397, 1439, 1461, 1475, 1480, 1483, 1507, 1517, 1553, 1617, 1651, 1659, 1684, 1762, 3025, 3050, 3095, 3126, 3137, 3149, 3162, 3171, 3177, 3179, 3190, 3209, 3223
Zero-point energy: 6.142 eV
Entropy at 298.15 K (vibrations below 60 cm^-1 counted as 60): 513.0 J/(mol K)
Rotational constants (GHz): 1.712, 0.218, 0.203

COc1ccc(/C=C/C=N/C(F)F)cc1, C11H11F2NO:

Harmonic vibrations (cm^-1): 24, 38, 55, 66, 98, 149, 152, 201, 227, 248, 287, 304, 346, 405, 433, 450, 485, 530, 536, 561, 607, 649, 729, 748, 781, 819, 839, 865, 876, 951, 978, 986, 1013, 1028, 1061, 1080, 1104, 1131, 1144, 1183, 1196, 1197, 1215, 1240, 1279, 1300, 1329, 1343, 1351, 1381, 1396, 1410, 1458, 1480, 1507, 1517, 1555, 1621, 1657, 1676, 1697, 3026, 3090, 3096, 3112, 3138, 3164, 3177, 3188, 3196, 3210, 3223
Zero-point energy: 5.492 eV
Entropy at 298.15 K (vibrations below 60 cm^-1 counted as 60): 500.3 J/(mol K)
Rotational constants (GHz): 3.000, 0.152, 0.146

COc1ccc(/C=C/C=N\C(F)F)cc1, C11H11F2NO:

Harmonic vibrations (cm^-1): 23, 43, 53, 64, 107, 140, 146, 196, 242, 261, 267, 319, 366, 418, 440, 446, 489, 512, 541, 583, 646, 679, 697, 733, 786, 819, 838, 867, 872, 951, 959, 980, 1001, 1028, 1056, 1079, 1088, 1132, 1162, 1176, 1182, 1196, 1214, 1246, 1283, 1310, 1334, 1346, 1354, 1375, 1406, 1429, 1459, 1480, 1508, 1516, 1554, 1619, 1653, 1665, 1684, 3026, 3074, 3097, 3112, 3137, 3164, 3177, 3190, 3206, 3212, 3224
Zero-point energy: 5.495 eV
Entropy at 298.15 K (vibrations below 60 cm^-1 counted as 60): 499.6 J/(mol K)
Rotational constants (GHz): 2.180, 0.180, 0.168

COc1ccc(/C=C\C=N/C(F)F)cc1, C11H11F2NO:

Harmonic vibrations (cm^-1): 26, 36, 54, 87, 98, 127, 164, 194, 245, 269, 309, 323, 389, 421, 432, 476, 498, 522, 562, 605, 643, 674, 717, 732, 772, 795, 830, 842, 862, 957, 976, 992, 1006, 1029, 1051, 1079, 1096, 1115, 1135, 1171, 1182, 1198, 1212, 1225, 1264, 1299, 1338, 1344, 1375, 1399, 1413, 1447, 1461, 1481, 1508, 1517, 1554, 1613, 1644, 1660, 1683, 3026, 3077, 3096, 3138, 3150, 3164, 3179, 3192, 3201, 3211, 3222
Zero-point energy: 5.504 eV
Entropy at 298.15 K (vibrations below 60 cm^-1 counted as 60): 494.7 J/(mol K)
Rotational constants (GHz): 2.069, 0.194, 0.181

COc1ccc(/C=C\C=N\[C@H]2CO2)cc1, C12H13NO2:

Harmonic vibrations (cm^-1): 30, 44, 48, 90, 110, 129, 185, 196, 244, 268, 295, 327, 341, 421, 430, 446, 512, 523, 554, 631, 643, 664, 725, 767, 795, 813, 828, 839, 864, 875, 960, 972, 979, 999, 1028, 1030, 1080, 1095, 1107, 1131, 1134, 1156, 1176, 1183, 1197, 1213, 1214, 1253, 1288, 1293, 1337, 1347, 1360, 1406, 1436, 1458, 1480, 1507, 1517, 1524, 1552, 1618, 1650, 1660, 1685, 3023, 3093, 3109, 3111, 3150, 3160, 3163, 3178, 3186, 3192, 3208, 3209, 3223
Zero-point energy: 6.179 eV
Entropy at 298.15 K (vibrations below 60 cm^-1 counted as 60): 494.5 J/(mol K)
Rotational constants (GHz): 1.000, 0.288, 0.233